Calculated reaction thermochemistry (gas phase, 298.15 K, machine-learned potential, ±2 kJ/mol):

reaction,heat of reaction (kJ/mol)
C=C(C)COCF + water (O) ⇌ CC(C)(O)COCF,-62.4
C=C(C)COCF + hydrogen ([H][H]) ⇌ CC(C)COCF,-122.9